**Enthalpies of isomers (computed, gas phase, 298.15 K)**

C3H6F2N2O3 (±1.9 kJ/mol)

isomer,enthalpy above the lowest of these (kJ/mol)
N[C@](O)(CC(F)F)[N+](=O)[O-],0
N[C@](O)(C[N+](=O)[O-])C(F)F,20

C5H8ClNO3 (±0.8 kJ/mol)

isomer,enthalpy above the lowest of these (kJ/mol)
O=C(CCCO)O/N=C\Cl,0
O=C(CCCO)O/N=C/Cl,9

C15H13NO (±3 kJ/mol)

isomer,enthalpy above the lowest of these (kJ/mol)
Nc1ccc2cc(Cc3ccccc3)oc2c1,0
Nc1cc2ccc(Cc3ccccc3)cc2o1,2
COc1ccc(-c2cccc(CC#N)c2)cc1,49

C10H6N6 (±1.1 kJ/mol)

isomer,enthalpy above the lowest of these (kJ/mol)
N#Cc1cnc(/C=N/c2ccnnc2)cn1,0
N#Cc1cnc(/C=N\c2ccnnc2)cn1,22